**Conformers (calculated, isolated molecules, atoms numbered as in the SMILES, hydrogens last, from a machine-learned potential, ±0.4 kJ/mol)**

**CCOc1ccc(C(=O)c2cc(C)ccc2S(N)(=O)=O)cn1**

conformer: shape, energy above the lowest (kJ/mol)
1: C1-C2-O3-C4 -178°; C2-O3-C4-C5 178°; C6-C7-C8-O9 -167°; C7-C8-C10-C11 62°; C15-C16-S17-N18 109°; hydrogen bond N18-H···O9 2.06 Å, 0.0
2: C1-C2-O3-C4 -81°; C2-O3-C4-C5 -180°; C6-C7-C8-O9 166°; C7-C8-C10-C11 -61°; C15-C16-S17-N18 -108°; hydrogen bond N18-H···O9 2.05 Å, 1.7
3: C1-C2-O3-C4 -180°; C2-O3-C4-C5 179°; C6-C7-C8-O9 -10°; C7-C8-C10-C11 -58°; C15-C16-S17-N18 -104°; hydrogen bond N18-H···O9 2.12 Å, 3.4
4: C1-C2-O3-C4 -81°; C2-O3-C4-C5 179°; C6-C7-C8-O9 -7°; C7-C8-C10-C11 -60°; C15-C16-S17-N18 -104°; hydrogen bond N18-H···O9 2.11 Å, 4.8
5: C1-C2-O3-C4 82°; C2-O3-C4-C5 179°; C6-C7-C8-O9 -11°; C7-C8-C10-C11 -59°; C15-C16-S17-N18 -104°; hydrogen bond N18-H···O9 2.12 Å, 5.1

**Nc1cccc(C(=O)OCS)c1**

1: H13-N1-C2-C3 -28°; C5-C6-C7-O8 177°; C6-C7-O9-C10 179°; C7-O9-C10-S11 -78°; O9-C10-S11-H20 78°, 0.0
2: H13-N1-C2-C3 157°; C5-C6-C7-O8 -3°; C6-C7-O9-C10 179°; C7-O9-C10-S11 -78°; O9-C10-S11-H20 79°, 0.7
3: H13-N1-C2-C3 158°; C5-C6-C7-O8 -177°; C6-C7-O9-C10 180°; C7-O9-C10-S11 179°; O9-C10-S11-H20 74°, 9.0
4: H13-N1-C2-C3 27°; C5-C6-C7-O8 -1°; C6-C7-O9-C10 -180°; C7-O9-C10-S11 -177°; O9-C10-S11-H20 -75°, 9.5

**C=C(C(C)C)[C@H]1CCC[C@H]([Si@@](C)(CN)CS)C1**

1: C1-C2-C3-C4 -119°; C1-C2-C6-C7 -137°; C9-C10-Si11-C12 -66°; C10-Si11-C13-N14 53°; Si11-C13-N14-H40 175°; C2 on C6 axial; Si11 on C10 equatorial, 0.0
2: C1-C2-C3-C4 -5°; C1-C2-C6-C7 13°; C9-C10-Si11-C12 169°; C10-Si11-C13-N14 171°; Si11-C13-N14-H40 176°; C2 on C6 axial; Si11 on C10 equatorial, 1.2
3: C1-C2-C3-C4 -49°; C1-C2-C6-C7 -126°; C9-C10-Si11-C12 178°; C10-Si11-C13-N14 -169°; Si11-C13-N14-H40 -61°; C2 on C6 axial; Si11 on C10 equatorial, 4.2
4: C1-C2-C3-C4 75°; C1-C2-C6-C7 -126°; C9-C10-Si11-C12 -176°; C10-Si11-C13-N14 -65°; Si11-C13-N14-H40 -176°; C2 on C6 axial; Si11 on C10 equatorial, 7.4
5: C1-C2-C3-C4 -87°; C1-C2-C6-C7 -116°; C9-C10-Si11-C12 -68°; C10-Si11-C13-N14 -84°; Si11-C13-N14-H40 63°; C2 on C6 axial; Si11 on C10 equatorial, 7.9

**C=C(C(C)C)[C@H]1CCC[C@@H]([Si@](C)(CN)CS)C1**

1: C1-C2-C3-C4 61°; C1-C2-C6-C7 120°; C9-C10-Si11-C12 55°; C10-Si11-C13-N14 -71°; Si11-C13-N14-H40 -72°; C2 on C6 equatorial; Si11 on C10 equatorial, 0.0
2: C1-C2-C3-C4 22°; C1-C2-C6-C7 -93°; C9-C10-Si11-C12 -41°; C10-Si11-C13-N14 176°; Si11-C13-N14-H40 177°; C2 on C6 equatorial; Si11 on C10 equatorial, 1.6
3: C1-C2-C3-C4 99°; C1-C2-C6-C7 -25°; C9-C10-Si11-C12 -44°; C10-Si11-C13-N14 54°; Si11-C13-N14-H40 175°; C2 on C6 equatorial; Si11 on C10 equatorial, 2.6
4: C1-C2-C3-C4 67°; C1-C2-C6-C7 -14°; C9-C10-Si11-C12 -60°; C10-Si11-C13-N14 50°; Si11-C13-N14-H40 176°; C2 on C6 equatorial; Si11 on C10 equatorial, 3.8
5: C1-C2-C3-C4 13°; C1-C2-C6-C7 -64°; C9-C10-Si11-C12 -76°; C10-Si11-C13-N14 172°; Si11-C13-N14-H40 -69°; C2 on C6 equatorial; Si11 on C10 equatorial, 4.4

**C=C(C(C)C)[C@H]1CCC[C@@H]([Si@@](C)(CN)CS)C1**

1: C1-C2-C3-C4 -23°; C1-C2-C6-C7 -30°; C9-C10-Si11-C12 58°; C10-Si11-C13-N14 62°; Si11-C13-N14-H40 -178°; C2 on C6 equatorial; Si11 on C10 equatorial, 0.0
2: C1-C2-C3-C4 58°; C1-C2-C6-C7 -12°; C9-C10-Si11-C12 -66°; C10-Si11-C13-N14 170°; Si11-C13-N14-H40 171°; C2 on C6 equatorial; Si11 on C10 equatorial, 0.4
3: C1-C2-C3-C4 112°; C1-C2-C6-C7 -61°; C9-C10-Si11-C12 -63°; C10-Si11-C13-N14 170°; Si11-C13-N14-H40 171°; C2 on C6 equatorial; Si11 on C10 equatorial, 1.3
4: C1-C2-C3-C4 -24°; C1-C2-C6-C7 -29°; C9-C10-Si11-C12 -161°; C10-Si11-C13-N14 -172°; Si11-C13-N14-H40 -174°; C2 on C6 equatorial; Si11 on C10 equatorial, 1.7
5: C1-C2-C3-C4 -100°; C1-C2-C6-C7 -94°; C9-C10-Si11-C12 162°; C10-Si11-C13-N14 65°; Si11-C13-N14-H40 -179°; C2 on C6 equatorial; Si11 on C10 equatorial, 4.1

**NC[C@H]1CCC[C@H]([N+](=O)[O-])O1**

1: H12-N1-C2-C3 55°; N1-C2-C3-C4 178°; C6-C7-N8-O9 -123°; C2 on C3 equatorial; N8 on C7 axial, 0.0
2: H12-N1-C2-C3 176°; N1-C2-C3-C4 -60°; C6-C7-N8-O9 62°; C2 on C3 equatorial; N8 on C7 axial, 0.6
3: H12-N1-C2-C3 -54°; N1-C2-C3-C4 -62°; C6-C7-N8-O9 -121°; C2 on C3 equatorial; N8 on C7 axial, 3.2
4: H12-N1-C2-C3 -167°; N1-C2-C3-C4 66°; C6-C7-N8-O9 59°; C2 on C3 equatorial; N8 on C7 axial, 3.9
5: H12-N1-C2-C3 -61°; N1-C2-C3-C4 66°; C6-C7-N8-O9 60°; C2 on C3 equatorial; N8 on C7 axial, 5.8